**Calculated acidities (gas phase, 298.15 K, ±2 kJ/mol)**

O=S(=O)(C1CCCCO1)C1CCCCO1:

ion formed	atom	deprotonation enthalpy (kJ/mol)
O=S(=O)([C-]1CCCCO1)C1CCCCO1	C	1557

N#CC#Cc1c[nH]cn1:

ion formed	atom	deprotonation enthalpy (kJ/mol)
N#CC#Cc1c[n-]cn1	N	1366

NC=Cc1ccco1:

ion formed	atom	deprotonation enthalpy (kJ/mol)
[NH-]C=Cc1ccco1	N	1513

CN(C)CC(=O)CO:

ion formed	atom	deprotonation enthalpy (kJ/mol)
CN(C)[CH-]C(=O)CO	C	1492
CN(C)CC(=O)[CH-]O	C	1502
CN(C)CC(=O)C[O-]	O	1539